Tautomeric equilibria (calculated, isolated molecules, 298.15 K, ±0.5 kcal/mol)

tautomer A: tautomer B; ΔH (A to B) (kcal/mol); ΔG (A to B) (kcal/mol); B at equilibrium (%)
- ON=CC1CCNC1Cl: O=NCC1CCNC1Cl; 15.7; 15.9; <1
- COP(=O)(OC)OC(C)CCC(=O)O: COP(=O)(OC)OC(C)CC=C(O)O; 19.5; 19.1; <1